**Tautomers (calculated, isolated molecules, 298.15 K, from a machine-learned potential, ±1.5 kJ/mol)**

tautomer A	tautomer B	ΔH (A to B) (kJ/mol)	ΔG (A to B) (kJ/mol)
N#Cc1cscc1O	N#CC1=CSCC1=O	6	4
NC1NCCC1C=NO	NC1NCCC1CN=O	64	63
C=C(O)CCC(C)=O	C=C(O)CCC(=C)O	57	59
C=C(O)CCC(C)=O	CC(=O)CCC(C)=O	-49	-51
C=C(O)CCC(C)=O	C=C(O)CC=C(C)O	46	48
C=C(O)CCC(C)=O	CC(O)=CC=C(C)O	32	33
CC(C)(CN)C[N+](=O)[O-]	CC(C)(C=[N+]([O-])O)CN	57	54
CCc1cscc1S	CCC1=CSCC1=S	32	34
CS(=O)(=O)C1=NOCC1	CS(=O)(=O)C1=CCON1	65	65
C=CCCC(C)C(N)=O	C=CCCC(C)=C(N)O	105	103
C=CCCC(C)C(N)=O	C=CCCC(C)C(=N)O	53	54
O=[N+]([O-])C=CF	[O-][N+](O)=C=CF	158	156